# Enthalpies of homolysis, computed (gas phase, 298.15 K, some bonds left out, ±1.9 kJ/mol)

## CSc1ccc(O)o1

| bond | radicals formed | enthalpy of homolysis (kJ/mol) |
| --- | --- | --- |
| C-H | CSc1c[c]c(O)o1 + [H] (hydrogen atom) | 504.4 |
| C-H | CSc1[c]cc(O)o1 + [H] (hydrogen atom) | 501.5 |
| C-O | CSc1cc[c]o1 + [OH] (hydroxyl radical) | 488.8 |
| C-H | [CH2]Sc1ccc(O)o1 + [H] (hydrogen atom) | 400.3 |
| O-H | CSc1ccc([O])o1 + [H] (hydrogen atom) | 264.4 |
| C-S | [CH3] (methyl radical) + Oc1ccc([S])o1 | 230.8 |

## CSc1ccco1 (2-methylthiofuran)

| bond | radicals formed | enthalpy of homolysis (kJ/mol) |
| --- | --- | --- |
| C-H | CSc1[c]cco1 + [H] (hydrogen atom) | 503.0 |
| C-H | CSc1c[c]co1 + [H] (hydrogen atom) | 500.5 |
| C-H | CSc1cc[c]o1 + [H] (hydrogen atom) | 498.3 |
| C-H | [CH2]Sc1ccco1 + [H] (hydrogen atom) | 400.4 |
| C-S | C[S] + [c]1ccco1 | 391.8 |
| C-S | [CH3] (methyl radical) + [S]c1ccco1 | 251.4 |

## Cc1ccc(C)o1

| bond | radicals formed | enthalpy of homolysis (kJ/mol) |
| --- | --- | --- |
| C-H | Cc1[c]cc(C)o1 + [H] (hydrogen atom) | 500.5 |
| C-C | [CH3] (methyl radical) + Cc1cc[c]o1 | 471.4 |
| C-H | [CH2]c1ccc(C)o1 + [H] (hydrogen atom) | 360.9 |

## Cc1ccc(Cl)o1

| bond | radicals formed | enthalpy of homolysis (kJ/mol) |
| --- | --- | --- |
| C-H | Cc1c[c]c(Cl)o1 + [H] (hydrogen atom) | 506.5 |
| C-H | Cc1[c]cc(Cl)o1 + [H] (hydrogen atom) | 501.5 |
| C-C | [CH3] (methyl radical) + Clc1cc[c]o1 | 476.3 |
| C-Cl | Cc1cc[c]o1 + [Cl] (chlorine atom) | 423.5 |
| C-H | [CH2]c1ccc(Cl)o1 + [H] (hydrogen atom) | 362.4 |

## Cc1ccc(N(C)C)o1

| bond | radicals formed | enthalpy of homolysis (kJ/mol) |
| --- | --- | --- |
| C-H | Cc1c[c]c(N(C)C)o1 + [H] (hydrogen atom) | 502.8 |
| C-H | Cc1[c]cc(N(C)C)o1 + [H] (hydrogen atom) | 499.1 |
| C-C | [CH3] (methyl radical) + CN(C)c1cc[c]o1 | 472.5 |
| C-N | Cc1cc[c]o1 + C[N]C | 434.4 |
| C-H | [CH2]N(C)c1ccc(C)o1 + [H] (hydrogen atom) | 384.6 |
| C-H | [CH2]c1ccc(N(C)C)o1 + [H] (hydrogen atom) | 353.6 |
| C-N | C[N]c1ccc(C)o1 + [CH3] (methyl radical) | 250.4 |

## Cc1ccc(P(C)C)o1

| bond | radicals formed | enthalpy of homolysis (kJ/mol) |
| --- | --- | --- |
| C-H | Cc1[c]cc(P(C)C)o1 + [H] (hydrogen atom) | 500.7 |
| C-H | Cc1c[c]c(P(C)C)o1 + [H] (hydrogen atom) | 500.5 |
| C-C | [CH3] (methyl radical) + CP(C)c1cc[c]o1 | 468.9 |
| C-H | [CH2]P(C)c1ccc(C)o1 + [H] (hydrogen atom) | 412.2 |
| C-P | Cc1cc[c]o1 + C[P]C | 397.9 |
| C-H | [CH2]c1ccc(P(C)C)o1 + [H] (hydrogen atom) | 362.1 |
| C-P | C[P]c1ccc(C)o1 + [CH3] (methyl radical) | 290.3 |